Geometry and vibrations (computed, gas phase, Å, at the energy minimum):

**CC(=O)O[C@@H]1CC[C@@H](CC#N)CC1, C10H15NO2**

Vibrational wavenumbers, cm⁻¹: 38, 52, 56, 85, 94, 110, 182, 226, 255, 274, 295, 358, 371, 416, 425, 464, 476, 538, 602, 612, 671, 801, 806, 862, 911, 918, 934, 941, 979, 1007, 1014, 1047, 1072, 1077, 1081, 1107, 1132, 1154, 1183, 1231, 1246, 1284, 1288, 1293, 1308, 1341, 1350, 1358, 1367, 1395, 1401, 1405, 1414, 1424, 1476, 1480, 1488, 1490, 1495, 1501, 1512, 1797, 2297, 3011, 3013, 3028, 3037, 3039, 3052, 3066, 3066, 3073, 3088, 3098, 3100, 3109, 3142, 3182
Zero-point energy: 630.3 kJ/mol
Entropy at 298.15 K (vibrations below 60 cm^-1 counted as 60): 483.7 J/(mol K)
Rotational constants (GHz): 2.193, 0.330, 0.305

28
CC(=O)O[C@@H]1CC[C@@H](CC#N)CC1 C10H15NO2
C 1.80 -0.54 0.40
C -0.53 0.24 0.80
C -2.56 1.03 1.73
H 1.11 0.53 2.15
C 2.42 -1.68 -1.75
H -3.25 3.03 1.62
C 0.05 -0.86 -1.37
H 2.86 -0.32 0.58
H -0.60 1.18 -1.11
H 1.18 1.51 0.69
N 2.13 -1.72 -4.35
C 1.53 -0.60 -1.10
H -4.24 1.95 2.63
H -2.66 2.56 3.20
H -1.87 -0.02 -0.85
O -1.28 1.30 1.42
C 2.27 -1.72 -3.20
H 3.47 -1.50 -1.51
H -0.84 -0.70 1.26
C 0.93 0.51 1.07
H 2.16 -2.66 -1.35
C -0.82 0.19 -0.69
C -3.23 2.22 2.34
O -3.08 -0.04 1.53
H 1.60 -1.52 0.83
H -0.21 -1.85 -0.98
H -0.14 -0.87 -2.44
H 1.80 0.36 -1.55

**CC(=O)O[C@@H]1CC[C@@H](CN)CC1, C9H17NO2**

Vibrational wavenumbers, cm⁻¹: 46, 51, 70, 90, 112, 156, 198, 222, 235, 271, 289, 349, 399, 428, 466, 469, 505, 582, 613, 668, 795, 806, 839, 888, 911, 923, 956, 969, 998, 1016, 1037, 1051, 1072, 1078, 1082, 1097, 1126, 1147, 1189, 1216, 1243, 1281, 1288, 1291, 1309, 1338, 1341, 1346, 1357, 1391, 1398, 1404, 1410, 1422, 1431, 1481, 1488, 1489, 1495, 1502, 1511, 1518, 1659, 1793, 2974, 2980, 3011, 3016, 3031, 3035, 3055, 3064, 3066, 3072, 3092, 3103, 3107, 3141, 3180, 3503, 3591
Zero-point energy: 679.6 kJ/mol
Entropy at 298.15 K (vibrations below 60 cm^-1 counted as 60): 471.9 J/(mol K)
Rotational constants (GHz): 2.866, 0.388, 0.364

29
CC(=O)O[C@@H]1CC[C@@H](CN)CC1 C9H17NO2
H -1.18 0.75 1.78
H -0.03 1.66 0.80
H -1.58 -0.80 -0.07
C -3.28 1.02 -0.15
H -5.17 1.97 -0.24
O -3.56 0.23 0.72
H -4.30 1.91 -1.79
C -1.08 0.15 -0.27
C 2.85 -1.37 0.79
H 4.38 -0.58 -0.30
H 1.17 0.13 2.34
C -0.43 0.66 1.00
H 0.34 0.95 -1.64
H 4.60 -2.14 0.05
H 0.64 -1.96 -0.74
H 0.28 -1.24 1.70
H -3.78 3.05 -0.56
C -4.20 2.06 -0.72
H 3.22 -1.03 1.76
C 1.73 -0.45 0.33
N 3.91 -1.46 -0.22
O -2.07 1.08 -0.74
H 1.79 -1.08 -1.73
H -0.56 -0.41 -2.27
C 1.06 -0.96 -0.94
H 2.17 0.53 0.11
C 0.70 -0.27 1.44
C -0.07 -0.03 -1.38
H 2.45 -2.38 0.94

**CC(=O)O[C@@H]1CC[C@H](N(C)C)CC1, C10H19NO2**

Vibrational wavenumbers, cm⁻¹: 44, 46, 62, 74, 104, 158, 196, 210, 245, 254, 256, 298, 348, 370, 383, 434, 447, 482, 489, 541, 609, 637, 682, 789, 820, 860, 882, 921, 935, 948, 979, 1007, 1043, 1058, 1070, 1072, 1084, 1091, 1107, 1120, 1140, 1186, 1191, 1206, 1224, 1276, 1286, 1297, 1316, 1332, 1360, 1371, 1381, 1386, 1396, 1398, 1413, 1423, 1444, 1472, 1480, 1480, 1488, 1489, 1491, 1495, 1502, 1508, 1514, 1525, 1794, 2948, 2956, 2999, 3032, 3036, 3043, 3046, 3065, 3068, 3077, 3085, 3094, 3095, 3098, 3103, 3116, 3130, 3139, 3181
Zero-point energy: 752.0 kJ/mol
Entropy at 298.15 K (vibrations below 60 cm^-1 counted as 60): 492.5 J/(mol K)
Rotational constants (GHz): 1.629, 0.414, 0.391

32
CC(=O)O[C@@H]1CC[C@H](N(C)C)CC1 C10H19NO2
H -0.72 -0.31 -1.25
H 1.28 -0.99 2.14
C -2.87 0.70 2.18
C 0.44 -1.87 -0.36
O 3.03 -1.59 -2.17
H 2.53 -1.67 0.15
C 0.10 0.57 1.24
H 3.40 0.31 -3.85
N -2.40 0.37 0.85
H 0.32 -2.66 0.39
H -1.84 2.39 0.39
H -0.07 1.08 2.18
H -2.26 1.46 2.69
H 1.84 1.01 -3.36
C -2.43 1.55 -0.00
C 2.81 0.66 -3.01
H -2.89 -0.20 2.79
H -3.89 1.09 2.11
H 2.24 0.36 1.56
H 0.65 -2.37 -1.31
H 3.31 1.49 -2.53
C 2.62 -0.46 -2.03
H -2.07 1.31 -1.00
C -0.83 -1.03 -0.44
C -1.10 -0.31 0.87
H 0.24 1.34 0.47
H -1.19 -1.08 1.65
O 1.92 -0.04 -0.97
H -3.47 1.88 -0.09
H -1.69 -1.66 -0.68
C 1.38 -0.27 1.33
C 1.64 -1.04 0.05

**CC(=O)O[C@@H]1CC[C@@H](N(C)C)CC1, C10H19NO2**

Vibrational wavenumbers, cm⁻¹: 40, 51, 63, 75, 86, 130, 178, 217, 234, 242, 312, 368, 374, 377, 435, 447, 452, 476, 533, 602, 623, 637, 690, 788, 811, 854, 882, 891, 921, 970, 986, 1020, 1044, 1048, 1052, 1062, 1068, 1072, 1118, 1129, 1135, 1162, 1182, 1193, 1239, 1262, 1285, 1295, 1317, 1359, 1360, 1367, 1376, 1377, 1398, 1404, 1412, 1418, 1441, 1472, 1474, 1480, 1487, 1488, 1489, 1500, 1502, 1515, 1516, 1534, 1793, 2902, 2933, 2940, 3050, 3052, 3055, 3060, 3065, 3086, 3089, 3098, 3099, 3101, 3105, 3107, 3133, 3136, 3139, 3180
Zero-point energy: 753.2 kJ/mol
Entropy at 298.15 K (vibrations below 60 cm^-1 counted as 60): 490.6 J/(mol K)
Rotational constants (GHz): 1.932, 0.411, 0.388

32
CC(=O)O[C@@H]1CC[C@@H](N(C)C)CC1 C10H19NO2
C 3.31 3.01 -0.66
H -1.02 0.43 1.82
C -2.33 -2.11 -0.94
H 3.82 2.91 0.30
H -1.29 -3.49 1.17
N -1.61 -1.61 0.22
H -2.37 -1.36 -1.72
C 0.01 -0.43 -1.23
C -0.54 0.95 -0.89
H -0.44 -0.79 -2.16
H 1.08 -0.35 -1.42
H -1.62 0.88 -0.71
H -0.35 2.46 0.65
H -0.39 1.66 -1.70
H 0.58 0.92 2.38
H -3.36 -2.33 -0.65
C -1.80 -2.53 1.33
H -2.86 -2.72 1.45
H -1.43 -2.10 2.26
C 0.10 1.50 0.38
C 1.83 2.90 -0.47
H -1.88 -3.02 -1.36
H 3.54 3.97 -1.11
H 0.26 -2.38 -0.36
H 3.65 2.20 -1.30
C 0.03 0.52 1.53
C 0.57 -0.85 1.13
H 0.53 -1.54 1.97
C -0.19 -1.41 -0.08
H 1.62 -0.76 0.85
O 1.51 1.75 0.14
O 1.02 3.73 -0.81

**CC(=O)O[C@@H]1CC[C@H]([S@](C)=O)CC1, C9H16O3S**

Vibrational wavenumbers, cm⁻¹: 40, 45, 54, 74, 103, 145, 162, 196, 200, 227, 289, 298, 348, 357, 382, 393, 444, 466, 487, 607, 637, 669, 699, 781, 791, 848, 875, 914, 925, 948, 952, 964, 981, 1029, 1045, 1061, 1073, 1090, 1102, 1106, 1134, 1190, 1209, 1211, 1280, 1286, 1310, 1322, 1332, 1369, 1377, 1378, 1388, 1398, 1405, 1418, 1456, 1474, 1480, 1480, 1488, 1491, 1495, 1508, 1795, 3019, 3036, 3040, 3041, 3045, 3047, 3065, 3094, 3096, 3098, 3107, 3115, 3139, 3152, 3160, 3181
Zero-point energy: 645.5 kJ/mol
Entropy at 298.15 K (vibrations below 60 cm^-1 counted as 60): 500.2 J/(mol K)
Rotational constants (GHz): 1.533, 0.331, 0.327

29
CC(=O)O[C@@H]1CC[C@H]([S@](C)=O)CC1 C9H16O3S
H 3.29 3.68 0.36
C 0.13 0.48 -1.60
S 2.26 1.87 -0.72
H 1.54 3.95 0.18
H -0.24 -4.39 -0.40
C 2.31 3.23 0.46
C 0.53 1.40 -0.45
O 2.32 2.50 -2.06
H -1.78 1.09 1.08
H -1.58 -0.68 -2.24
O -2.08 -2.74 1.50
H -1.24 -0.30 2.00
C -1.11 0.23 1.06
H -2.59 -0.94 0.03
H 0.79 -0.39 -1.61
H -1.99 0.87 -1.51
C -1.55 -0.66 -0.10
C -1.15 -2.84 0.75
H 2.17 2.86 1.47
C -1.31 0.01 -1.44
H 1.01 -0.15 0.95
H 0.76 -3.76 0.90
H -0.05 2.32 -0.50
O -0.76 -1.87 -0.11
C -0.26 -4.04 0.63
H 0.59 1.37 1.72
H -0.61 -4.82 1.29
H 0.27 1.00 -2.55
C 0.34 0.70 0.90

**CC(=O)O[C@@H]1CC[C@@H]([S@](C)=O)CC1, C9H16O3S**

Vibrational wavenumbers, cm⁻¹: 35, 45, 50, 75, 88, 136, 160, 197, 222, 226, 248, 310, 334, 350, 371, 398, 455, 465, 474, 550, 612, 666, 698, 779, 805, 843, 904, 912, 924, 945, 961, 988, 999, 1029, 1045, 1072, 1073, 1087, 1104, 1125, 1140, 1181, 1227, 1242, 1284, 1287, 1300, 1320, 1332, 1341, 1358, 1378, 1387, 1401, 1408, 1422, 1456, 1474, 1480, 1488, 1490, 1496, 1503, 1512, 1795, 3019, 3027, 3033, 3037, 3041, 3046, 3066, 3067, 3094, 3100, 3109, 3113, 3142, 3153, 3160, 3182
Zero-point energy: 645.1 kJ/mol
Entropy at 298.15 K (vibrations below 60 cm^-1 counted as 60): 503.2 J/(mol K)
Rotational constants (GHz): 2.167, 0.281, 0.264

29
CC(=O)O[C@@H]1CC[C@@H]([S@](C)=O)CC1 C9H16O3S
H -0.51 0.74 1.84
O -1.01 -1.94 -1.24
H -2.83 -2.64 -2.99
H 1.77 3.92 0.30
C -2.70 -3.29 -2.13
H -3.65 -3.75 -1.86
H -0.62 -1.63 0.76
C -0.42 -1.14 -0.20
H 1.48 -2.10 -0.45
H -2.09 0.18 0.03
H 2.84 -0.16 0.38
H 0.41 3.86 1.48
C 1.77 -0.22 0.57
O -2.77 -2.36 0.09
H 1.24 -0.69 -1.47
C -1.03 0.25 -0.19
C 1.17 1.18 0.58
H -0.77 2.13 0.80
H 2.00 4.48 1.98
C -0.33 1.14 0.84
C 1.07 -1.09 -0.47
O 3.49 2.08 1.50
H -0.91 0.68 -1.19
S 2.05 2.14 1.85
C 1.48 3.77 1.34
C -2.20 -2.50 -0.96
H -1.98 -4.06 -2.39
H 1.39 1.68 -0.37
H 1.65 -0.66 1.57